Computed positions (Å), relaxed molecules. Atoms in the order of the SMILES, hydrogens last

# CC(=O)C/C=C\C=C\C#N

Angles: C1–C2–O3 122°, C1–C2–C4 116°, O3–C2–C4 122°, C2–C4–C5 113°, C4–C5–C6 126°, C5–C6–C7 125°, C6–C7–C8 123°, C7–C8–C9 122°, C8–C9–N10 179°

C5=C6 Z: C4 and C7 on the same side
C7=C8 E: C6 and C9 on opposite sides

19
CC(=O)C/C=C\C=C\C#N
C -3.099 -0.091 -1.515
C -2.366 -0.623 -0.312
O -2.791 -1.542 0.347
C -1.063 0.083 0.031
C -0.261 -0.639 1.066
C 1.066 -0.544 1.239
C 1.950 0.285 0.449
C 3.276 0.351 0.670
C 4.130 1.176 -0.119
N 4.833 1.842 -0.756
H -4.077 -0.555 -1.588
H -2.522 -0.311 -2.414
H -3.199 0.993 -1.452
H -1.344 1.080 0.389
H -0.505 0.248 -0.892
H -0.829 -1.289 1.719
H 1.527 -1.123 2.031
H 1.531 0.881 -0.352
H 3.743 -0.220 1.461

# O=Cc1cccc(CCCl)c1

Angles: O1–C2–C3 124°, C2–C3–C4 119°, C2–C3–C11 120°, C4–C3–C11 120°, C3–C4–C5 120°, C4–C5–C6 120°, C5–C6–C7 121°, C6–C7–C8 121°, C6–C7–C11 119°, C8–C7–C11 120°, C7–C8–C9 113°, C8–C9–Cl10 111°, C3–C11–C7 121°

20
O=Cc1cccc(CCCl)c1
O -0.950 -2.539 2.547
C 0.008 -1.802 2.611
C 0.291 -0.716 1.649
C 1.424 0.073 1.823
C 1.695 1.096 0.923
C 0.835 1.323 -0.145
C -0.307 0.537 -0.330
C -1.217 0.758 -1.505
C -0.928 -0.182 -2.664
Cl 0.678 0.136 -3.380
C -0.570 -0.481 0.577
H 0.748 -1.909 3.423
H 2.086 -0.115 2.659
H 2.573 1.714 1.047
H 1.049 2.114 -0.850
H -1.144 1.788 -1.856
H -2.253 0.587 -1.202
H -0.922 -1.219 -2.340
H -1.651 -0.055 -3.464
H -1.447 -1.109 0.475

# CC#C[C@H](c1ccccc1)[Si](C)(C)C

Angles: C1–C2–C3 179°, C2–C3–C4 176°, C3–C4–C5 114°, C3–C4–Si11 108°, C5–C4–Si11 111°, C4–C5–C6 120°, C4–C5–C10 122°, C6–C5–C10 119°, C5–C6–C7 121°, C6–C7–C8 120°, C7–C8–C9 119°, C8–C9–C10 120°, C5–C10–C9 121°, C4–Si11–C12 108°, C4–Si11–C13 108°, C4–Si11–C14 109°, C12–Si11–C13 111°, C12–Si11–C14 110°, C13–Si11–C14 110°

C4 [C@H]: H18, C5, Si11 anticlockwise seen from C3

32
CC#C[C@H](c1ccccc1)[Si](C)(C)C
C 1.574 -3.145 -2.490
C 1.172 -1.886 -1.868
C 0.867 -0.833 -1.360
C 0.417 0.401 -0.728
C 1.025 0.651 0.633
C 1.214 1.960 1.079
C 1.722 2.216 2.346
C 2.048 1.162 3.193
C 1.865 -0.146 2.757
C 1.358 -0.400 1.488
Si -1.492 0.342 -0.613
C -1.974 -1.116 0.443
C -2.167 0.163 -2.342
C -2.102 1.930 0.155
H 0.709 -3.769 -2.705
H 2.238 -3.703 -1.832
H 2.101 -2.962 -3.425
H 0.660 1.246 -1.379
H 0.966 2.785 0.423
H 1.868 3.237 2.670
H 2.447 1.357 4.179
H 2.122 -0.972 3.405
H 1.230 -1.419 1.147
H -3.060 -1.203 0.502
H -1.588 -1.012 1.457
H -1.582 -2.044 0.024
H -3.257 0.095 -2.326
H -1.779 -0.737 -2.819
H -1.896 1.018 -2.962
H -3.192 1.929 0.207
H -1.716 2.053 1.168
H -1.799 2.800 -0.430

# OCc1ccc(F)cc1

Angles: O1–C2–C3 109°, C2–C3–C4 121°, C2–C3–C9 120°, C4–C3–C9 119°, C3–C4–C5 121°, C4–C5–C6 119°, C5–C6–F7 119°, C5–C6–C8 122°, F7–C6–C8 119°, C6–C8–C9 118°, C3–C9–C8 121°

16
OCc1ccc(F)cc1
O 1.477 1.386 -1.896
C 1.734 0.380 -0.928
C 0.465 0.072 -0.186
C -0.775 0.195 -0.809
C -1.944 -0.130 -0.129
C -1.849 -0.582 1.174
F -2.977 -0.897 1.837
C -0.637 -0.713 1.823
C 0.521 -0.377 1.131
H 2.256 1.480 -2.444
H 2.497 0.709 -0.215
H 2.101 -0.528 -1.416
H -0.824 0.561 -1.823
H -2.914 -0.035 -0.593
H -0.608 -1.060 2.845
H 1.478 -0.461 1.628

# O=C(O)/C=N\C(=O)CC1CC1

Angles: O1–C2–O3 125°, O1–C2–C4 124°, O3–C2–C4 111°, C2–C4–N5 123°, C4–N5–C6 123°, N5–C6–O7 120°, N5–C6–C8 114°, O7–C6–C8 126°, C6–C8–C9 112°, C8–C9–C10 119°, C8–C9–C11 119°, C10–C9–C11 60°, C9–C10–C11 60°, C9–C11–C10 60°

C4=N5 Z: C2 and C6 on the same side

20
O=C(O)/C=N\C(=O)CC1CC1
O -0.077 0.084 2.033
C -1.143 0.524 2.368
O -1.560 0.625 3.637
C -2.201 1.008 1.416
N -1.981 1.254 0.195
C -0.683 1.183 -0.379
O 0.044 2.141 -0.352
C -0.427 -0.092 -1.143
C 0.985 -0.186 -1.642
C 2.045 -0.684 -0.710
C 1.584 -1.546 -1.855
H -0.842 0.304 4.197
H -3.200 1.134 1.819
H -0.658 -0.934 -0.487
H -1.148 -0.130 -1.964
H 1.280 0.593 -2.331
H 3.024 -0.237 -0.776
H 1.732 -0.954 0.288
H 0.970 -2.404 -1.623
H 2.254 -1.681 -2.690

# CO/N=C\C=C\C#N

Angles: C1–O2–N3 108°, O2–N3–C4 112°, N3–C4–C5 126°, C4–C5–C6 121°, C5–C6–C7 122°, C6–C7–N8 179°

N3=C4 Z: O2 and C5 on the same side
C5=C6 E: C4 and C7 on opposite sides

14
CO/N=C\C=C\C#N
C 2.355 0.601 1.711
O 1.145 0.294 1.028
N 1.386 0.352 -0.332
C 0.334 0.083 -1.021
C -0.978 -0.247 -0.498
C -2.001 -0.512 -1.328
C -3.304 -0.840 -0.847
N -4.368 -1.110 -0.477
H 3.127 -0.125 1.461
H 2.113 0.542 2.767
H 2.692 1.603 1.457
H 0.484 0.118 -2.092
H -1.113 -0.276 0.572
H -1.875 -0.486 -2.402

# N#C[C@H]1C[C@@H]1/C=C\c1ccccc1

Angles: N1–C2–C3 179°, C2–C3–C4 119°, C2–C3–C5 118°, C4–C3–C5 59°, C3–C4–C5 60°, C3–C5–C4 60°, C3–C5–C6 120°, C4–C5–C6 119°, C5–C6–C7 127°, C6–C7–C8 128°, C7–C8–C9 123°, C7–C8–C13 119°, C9–C8–C13 118°, C8–C9–C10 121°, C9–C10–C11 120°, C10–C11–C12 120°, C11–C12–C13 120°, C8–C13–C12 121°

C6=C7 Z: C5 and C8 on the same side

24
N#C[C@H]1C[C@@H]1/C=C\c1ccccc1
N 3.353 0.214 1.405
C 2.638 0.452 0.525
C 1.754 0.712 -0.579
C 2.320 0.748 -1.980
C 1.474 -0.413 -1.549
C 0.112 -0.567 -2.119
C -1.053 -0.515 -1.456
C -1.262 -0.351 -0.009
C -0.412 -0.915 0.947
C -0.639 -0.717 2.303
C -1.725 0.042 2.727
C -2.593 0.587 1.787
C -2.367 0.384 0.432
H 0.934 1.377 -0.354
H 1.875 1.469 -2.648
H 3.382 0.595 -2.089
H 2.023 -1.326 -1.353
H 0.071 -0.708 -3.193
H -1.959 -0.572 -2.048
H 0.425 -1.522 0.631
H 0.035 -1.155 3.026
H -1.898 0.199 3.782
H -3.445 1.169 2.109
H -3.045 0.808 -0.297

# COC(=O)[C@H](N)C(=O)NCP(C)C

Angles: C1–O2–C3 115°, O2–C3–O4 125°, O2–C3–C5 113°, O4–C3–C5 122°, C3–C5–N6 112°, C3–C5–C7 106°, N6–C5–C7 112°, C5–C7–O8 121°, C5–C7–N9 114°, O8–C7–N9 125°, C7–N9–C10 122°, N9–C10–P11 116°, C10–P11–C12 100°, C10–P11–C13 100°, C12–P11–C13 99°

C5 [C@H]: H17, N6, C7 anticlockwise seen from C3

28
COC(=O)[C@H](N)C(=O)NCP(C)C
C 2.556 -3.069 -1.643
O 2.059 -2.618 -0.375
C 0.840 -2.094 -0.416
O 0.132 -2.071 -1.392
C 0.407 -1.513 0.919
N -1.012 -1.716 1.172
C 0.775 -0.019 0.880
O 1.834 0.355 0.403
N -0.156 0.786 1.420
C -0.032 2.225 1.399
P -0.935 3.108 0.037
C -2.601 2.357 0.232
C -0.351 2.146 -1.409
H 1.895 -3.825 -2.058
H 2.623 -2.230 -2.330
H 3.537 -3.481 -1.441
H 0.999 -1.960 1.716
H -1.496 -1.725 0.281
H -1.167 -2.617 1.601
H -1.004 0.330 1.719
H -0.376 2.634 2.349
H 1.027 2.460 1.295
H -3.231 2.685 -0.594
H -2.567 1.266 0.225
H -3.062 2.700 1.158
H -0.525 1.075 -1.298
H 0.715 2.312 -1.554
H -0.879 2.497 -2.295